**Bond strengths, computed (isolated molecules, 298.15 K, some bonds left out, from a machine-learned potential, ±1.9 kJ/mol)**

CC(N=O)C(N)=O

bond	radicals formed	bond dissociation enthalpy (kJ/mol)
N-H	CC(N=O)C([NH])=O + hydrogen atom, [H]	481
C-N	CC([C]=O)N=O + amino radical, [NH2]	411
C-H	C[C](N=O)C(N)=O + hydrogen atom, [H]	273
C-C	methyl radical, [CH3] + NC(=O)[CH]N=O	249
C-C	C[CH]N=O + N[C]=O	232
C-N	C[CH]C(N)=O + [N]=O	139

CC(N=O)C1CCC1

bond	radicals formed	bond dissociation enthalpy (kJ/mol)
C-H	CC(N=O)C1[CH]CC1 + hydrogen atom, [H]	419
C-H	CC(N=O)C1C[CH]C1 + hydrogen atom, [H]	419
C-H	C[C](N=O)C1CCC1 + hydrogen atom, [H]	286
C-C	C[CH]N=O + [CH]1CCC1	254
C-C	methyl radical, [CH3] + O=N[CH]C1CCC1	253
C-N	C[CH]C1CCC1 + [N]=O	168

CC(N=O)C1CO1

bond	radicals formed	bond dissociation enthalpy (kJ/mol)
C-H	CC(N=O)C1[CH]O1 + hydrogen atom, [H]	434
C-H	CC(N=O)[C]1CO1 + hydrogen atom, [H]	417
C-H	C[C](N=O)C1CO1 + hydrogen atom, [H]	286
C-C	C[CH]N=O + [CH]1CO1	269
C-C	methyl radical, [CH3] + O=N[CH]C1CO1	250
C-N	C[CH]C1CO1 + [N]=O	151

CC(N=O)OC(F)(F)F

bond	radicals formed	bond dissociation enthalpy (kJ/mol)
C-F	CC(N=O)O[C](F)F + fluorine atom, [F]	533
C-H	C[C](N=O)OC(F)(F)F + hydrogen atom, [H]	304
C-O	C[CH]N=O + [O]C(F)(F)F	283
C-C	methyl radical, [CH3] + O=N[CH]OC(F)(F)F	275
C-N	C[CH]OC(F)(F)F + [N]=O	159

CC(N=O)S(C)(=O)=O

bond	radicals formed	bond dissociation enthalpy (kJ/mol)
C-H	[CH2]S(=O)(=O)C(C)N=O + hydrogen atom, [H]	438
C-H	[CH2]C(N=O)S(C)(=O)=O + hydrogen atom, [H]	426
C-S	CC(N=O)[S](=O)=O + methyl radical, [CH3]	304
C-H	C[C](N=O)S(C)(=O)=O + hydrogen atom, [H]	296
C-C	methyl radical, [CH3] + CS(=O)(=O)[CH]N=O	266
C-S	C[CH]N=O + C[S](=O)=O	155
C-N	C[CH]S(C)(=O)=O + [N]=O	153

CC(N=O)S(C)=O

bond	radicals formed	bond dissociation enthalpy (kJ/mol)
C-H	[CH2]S(=O)C(C)N=O + hydrogen atom, [H]	424
C-H	[CH2]C(N=O)S(C)=O + hydrogen atom, [H]	418
C-H	C[C](N=O)S(C)=O + hydrogen atom, [H]	283
C-C	methyl radical, [CH3] + CS(=O)[CH]N=O	257
C-S	CC(N=O)[S]=O + methyl radical, [CH3]	227
C-N	C[CH]S(C)=O + [N]=O	149
C-S	C[CH]N=O + C[S]=O	85